Isomers (calculated, gas phase, 298.15 K)

**C5H8N2O (±0.8 kJ/mol)**

isomer: ΔH relative to the lowest isomer listed (kJ/mol)
CO/C(C)=N/CC#N: 0.0
CO/C(C)=N\CC#N: 14.8

**C11H12N4O2S (±3 kJ/mol)**

O=S(=O)(c1c[nH]cn1)c1ccnc2c1NCCC2: 0.0
O=S(=O)(N[C@@H]1CCc2nc[nH]c21)c1ccccn1: 20.0
NCc1ccc(NS(=O)(=O)c2ncccn2)cc1: 38.0
CC(=O)O[C@@H](NCc1cnnnc1)c1ccsc1: 141.5
CS(=O)(=O)c1nnnc2c3c(ncc12)CCCC3: 149.2
CC(=O)c1cccc(S[C@@H](NO)c2cnn[nH]2)c1: 203.0

**C17H24O (±1.2 kJ/mol)**

C=C[C@@H](OC/C=C/Cc1ccccc1)C(C)(C)C: 0.0
C=C[C@@H](OC/C=C\Cc1ccccc1)C(C)(C)C: 4.3

**C10H18N2S (±1 kJ/mol)**

C1CC[C@@H]2N[C@@H]3SCNC[C@@H]3[C@H]2C1: 0.0
C1CC[C@@H]2N[C@@H]3SCNC[C@@H]3[C@@H]2C1: 3.0
C1CC[C@@H]2N[C@H]3SCNC[C@@H]3[C@@H]2C1: 6.1
C1CC[C@@H]2N[C@H]3SCNC[C@@H]3[C@H]2C1: 14.5

**C6H10O2Si (±0.8 kJ/mol)**

O=C[C@@H]([SiH3])/C=C/[C@H]1CO1: 0.0
O=C[C@@H]([SiH3])/C=C/[C@@H]1CO1: 0.1
O=C[C@@H]([SiH3])/C=C\[C@@H]1CO1: 3.7
O=C[C@@H]([SiH3])/C=C\[C@H]1CO1: 4.0

**C8H11N3O2 (±2 kJ/mol)**

CC(=O)Oc1ccnc(N(C)C)n1: 0.0
CC(=O)Oc1nccc(N(C)C)n1: 2.9
COC(=O)c1cnc(N(C)C)nc1: 13.8
COC(=O)c1nccc(N(C)C)n1: 47.3
CC(=O)Oc1ncc(N(C)C)cn1: 53.5
COC(=O)c1ncc(N(C)C)cn1: 90.9
CC(C)(C)c1ncc([N+](=O)[O-])cn1: 282.3
CC(C)(C)c1cnc([N+](=O)[O-])nc1: 304.0